# Reaction energies, computed (isolated molecules, 298.15 K, ±1.7 to 5 kJ/mol)

reaction,type,heat of reaction (kJ/mol)
CC(=O)Nc1ccc(S(C)(=O)=O)cn1 + ClCl (chlorine) ⇌ CC(=O)Nc1cc(Cl)c(S(C)(=O)=O)cn1 + Cl (hydrogen chloride),chlorination of the aromatic ring,-108.2
C#CCO[SiH3] + ClCl (chlorine) ⇌ C#CC(Cl)O[SiH3] + Cl (hydrogen chloride),chlorination of a saturated carbon,-121.4
NCOCO ⇌ NCOC=O + [H][H] (hydrogen),loss of hydrogen from the alcohol,13.6
NCC1CCNCC1N + ClCl (chlorine) ⇌ NCC1C(N)CNCC1Cl + Cl (hydrogen chloride),chlorination of a saturated carbon,-135.6
C#Cc1ncccn1 + O[N+](=O)[O-] (nitric acid) ⇌ C#Cc1ncc([N+](=O)[O-])cn1 + O (water),nitration of the aromatic ring with nitric acid,-107.2
O=[N+]([O-])C=CCOO + [H][H] (hydrogen) ⇌ O=[N+]([O-])CCCOO,hydrogenation of the C=C bond,-139.8
CC(=O)Oc1cccc(CCCO)c1 ⇌ CC(=O)Oc1cccc(CCC=O)c1 + [H][H] (hydrogen),loss of hydrogen from the alcohol,78.8
CC(N)(C#N)CC(=O)O + O (water) ⇌ CC(N)(CC(=O)O)C(N)=O,addition of water to the C≡N bond,-93.8
C1=CC(c2ccco2)CCC1 + Br (hydrogen bromide) ⇌ BrC1CCCC(c2ccco2)C1,addition of hydrogen bromide to the C=C bond,-76.9
CC(=O)Nc1ncc(N)cn1 + C (methane) ⇌ CC (ethane) + Nc1cnc(NC=O)nc1,exchange of groups with methane,28.5
CNc1cc(CSc2cccc(Cl)c2)c(CCO)cn1 + OO (hydrogen peroxide) ⇌ CNc1cc(CS(=O)c2cccc(Cl)c2)c(CCO)cn1 + O (water),oxidation of the sulfur atom with hydrogen peroxide,-209.4
CSN1CCC(F)CC1=O + ClCl (chlorine) ⇌ CSN1CCC(F)C(Cl)C1=O + Cl (hydrogen chloride),chlorination of a saturated carbon,-106.4